Computed tautomers (isolated molecules, 298.15 K, ±1.5 kJ/mol):

tautomer A,tautomer B,ΔH (A to B) (kJ/mol),ΔG (A to B) (kJ/mol)
CNCc1nnc[nH]1,CNCc1nc[nH]n1,-16,-17
CNCc1nnc[nH]1,CNCc1ncn[nH]1,-23,-23
CNc1c[nH]cn1,CNc1cnc[nH]1,14,13
CNc1cc(C)on1,CN=c1cc(C)o[nH]1,76,76